Dissociation curves (computed, gas phase, molecules kept rigid in the shapes that they have in contact, zero with the same shapes far apart, from a machine-learned potential, ±0.4 kJ/mol)

C/C=C/COC and tetrahydrofuran (C1CCOC1), C···C

{"distance_angstrom": 3.14, "interaction_energy_kj_per_mol": -7.5}
{"distance_angstrom": 3.34, "interaction_energy_kj_per_mol": -18.2}
{"distance_angstrom": 3.54, "interaction_energy_kj_per_mol": -20.6}
{"distance_angstrom": 3.74, "interaction_energy_kj_per_mol": -19.3}
{"distance_angstrom": 3.94, "interaction_energy_kj_per_mol": -16.7}
{"distance_angstrom": 4.24, "interaction_energy_kj_per_mol": -12.6}
{"distance_angstrom": 4.54, "interaction_energy_kj_per_mol": -9.2}
{"distance_angstrom": 5.04, "interaction_energy_kj_per_mol": -5.4}
{"distance_angstrom": 5.54, "interaction_energy_kj_per_mol": -3.2}
{"distance_angstrom": 6.54, "interaction_energy_kj_per_mol": -1.3}
{"distance_angstrom": 7.54, "interaction_energy_kj_per_mol": -0.7}
{"distance_angstrom": 9.54, "interaction_energy_kj_per_mol": -0.2}

N#C/C=C/F and acetamide (CC(N)=O), C···O

{"distance_angstrom": 2.65, "interaction_energy_kj_per_mol": -14.1}
{"distance_angstrom": 2.85, "interaction_energy_kj_per_mol": -26.8}
{"distance_angstrom": 3.05, "interaction_energy_kj_per_mol": -29.6}
{"distance_angstrom": 3.25, "interaction_energy_kj_per_mol": -28.1}
{"distance_angstrom": 3.45, "interaction_energy_kj_per_mol": -24.9}
{"distance_angstrom": 3.75, "interaction_energy_kj_per_mol": -19.7}
{"distance_angstrom": 4.05, "interaction_energy_kj_per_mol": -15.3}
{"distance_angstrom": 4.55, "interaction_energy_kj_per_mol": -10.2}
{"distance_angstrom": 5.05, "interaction_energy_kj_per_mol": -7.0}
{"distance_angstrom": 6.05, "interaction_energy_kj_per_mol": -3.6}
{"distance_angstrom": 7.05, "interaction_energy_kj_per_mol": -2.1}
{"distance_angstrom": 9.05, "interaction_energy_kj_per_mol": -0.9}

C#C/C=C/S and hydrogen chloride (Cl), C···Cl

{"distance_angstrom": 3.19, "interaction_energy_kj_per_mol": -7.7}
{"distance_angstrom": 3.39, "interaction_energy_kj_per_mol": -15.4}
{"distance_angstrom": 3.59, "interaction_energy_kj_per_mol": -17.1}
{"distance_angstrom": 3.79, "interaction_energy_kj_per_mol": -16.1}
{"distance_angstrom": 3.99, "interaction_energy_kj_per_mol": -14.0}
{"distance_angstrom": 4.29, "interaction_energy_kj_per_mol": -10.5}
{"distance_angstrom": 4.59, "interaction_energy_kj_per_mol": -7.6}
{"distance_angstrom": 5.09, "interaction_energy_kj_per_mol": -4.4}
{"distance_angstrom": 5.59, "interaction_energy_kj_per_mol": -2.5}
{"distance_angstrom": 6.59, "interaction_energy_kj_per_mol": -1.0}
{"distance_angstrom": 7.59, "interaction_energy_kj_per_mol": -0.4}
{"distance_angstrom": 9.59, "interaction_energy_kj_per_mol": -0.1}

O/C=C/C=N/S and methanol (CO), H···O

{"distance_angstrom": 1.41, "interaction_energy_kj_per_mol": -11.8}
{"distance_angstrom": 1.61, "interaction_energy_kj_per_mol": -33.2}
{"distance_angstrom": 1.81, "interaction_energy_kj_per_mol": -37.8}
{"distance_angstrom": 2.01, "interaction_energy_kj_per_mol": -35.4}
{"distance_angstrom": 2.21, "interaction_energy_kj_per_mol": -30.8}
{"distance_angstrom": 2.51, "interaction_energy_kj_per_mol": -23.6}
{"distance_angstrom": 2.81, "interaction_energy_kj_per_mol": -17.7}
{"distance_angstrom": 3.31, "interaction_energy_kj_per_mol": -11.1}
{"distance_angstrom": 3.81, "interaction_energy_kj_per_mol": -7.2}
{"distance_angstrom": 4.81, "interaction_energy_kj_per_mol": -3.5}
{"distance_angstrom": 5.81, "interaction_energy_kj_per_mol": -1.9}
{"distance_angstrom": 7.81, "interaction_energy_kj_per_mol": -0.8}

tetramethylammonium (C[N+](C)(C)C) and ethylene glycol (OCCO), C···O

{"distance_angstrom": 2.88, "interaction_energy_kj_per_mol": -45.1}
{"distance_angstrom": 3.08, "interaction_energy_kj_per_mol": -54.8}
{"distance_angstrom": 3.28, "interaction_energy_kj_per_mol": -57.2}
{"distance_angstrom": 3.48, "interaction_energy_kj_per_mol": -55.7}
{"distance_angstrom": 3.68, "interaction_energy_kj_per_mol": -52.4}
{"distance_angstrom": 3.98, "interaction_energy_kj_per_mol": -46.2}
{"distance_angstrom": 4.28, "interaction_energy_kj_per_mol": -40.2}
{"distance_angstrom": 4.78, "interaction_energy_kj_per_mol": -31.7}
{"distance_angstrom": 5.28, "interaction_energy_kj_per_mol": -25.5}
{"distance_angstrom": 6.28, "interaction_energy_kj_per_mol": -17.5}
{"distance_angstrom": 7.28, "interaction_energy_kj_per_mol": -12.7}
{"distance_angstrom": 9.28, "interaction_energy_kj_per_mol": -7.6}

C=C=C[N+](=O)[O-] and ethylene oxide (C1CO1), C···O

{"distance_angstrom": 2.75, "interaction_energy_kj_per_mol": -10.2}
{"distance_angstrom": 2.95, "interaction_energy_kj_per_mol": -19.7}
{"distance_angstrom": 3.15, "interaction_energy_kj_per_mol": -21.8}
{"distance_angstrom": 3.35, "interaction_energy_kj_per_mol": -20.6}
{"distance_angstrom": 3.55, "interaction_energy_kj_per_mol": -18.2}
{"distance_angstrom": 3.85, "interaction_energy_kj_per_mol": -14.4}
{"distance_angstrom": 4.15, "interaction_energy_kj_per_mol": -11.1}
{"distance_angstrom": 4.65, "interaction_energy_kj_per_mol": -7.2}
{"distance_angstrom": 5.15, "interaction_energy_kj_per_mol": -4.9}
{"distance_angstrom": 6.15, "interaction_energy_kj_per_mol": -2.6}
{"distance_angstrom": 7.15, "interaction_energy_kj_per_mol": -1.6}
{"distance_angstrom": 9.15, "interaction_energy_kj_per_mol": -0.7}